Calculated conformers of C=CO[C@H](/C=C/c1ccc(N)cc1)CC#N (gas phase, atoms numbered as in the SMILES, hydrogens last, machine-learned potential, ±0.1 kcal/mol)

conformer: shape | ΔE (kcal/mol)
1: C1-C2-O3-C4 1°; C2-O3-C4-C5 -75°; O3-C4-C5-C6 144°; C5-C6-C7-C8 12°; C9-C10-N11-H25 -27° | 0.00
2: C1-C2-O3-C4 8°; C2-O3-C4-C5 -81°; O3-C4-C5-C6 -8°; C5-C6-C7-C8 -1°; C9-C10-N11-H25 157° | 0.13
3: C1-C2-O3-C4 3°; C2-O3-C4-C5 -78°; O3-C4-C5-C6 135°; C5-C6-C7-C8 0°; C9-C10-N11-H25 26° | 0.37
4: C1-C2-O3-C4 175°; C2-O3-C4-C5 -67°; O3-C4-C5-C6 129°; C5-C6-C7-C8 -170°; C9-C10-N11-H25 26° | 0.85
5: C1-C2-O3-C4 173°; C2-O3-C4-C5 -76°; O3-C4-C5-C6 -8°; C5-C6-C7-C8 -177°; C9-C10-N11-H25 -26° | 0.86